Electron affinities of radicals (calculated, isolated molecules, 298.15 K, from a machine-learned potential, ±2 kJ/mol)

radical	anion	electron affinity (kJ/mol)
[CH2]C(=O)ONCS	[CH2-]C(=O)ONCS	213
CC(=O)ONC[S]	CC(=O)ONC[S-]	244
[CH2]C(=O)ONCS(C)(=O)=O	[CH2-]C(=O)ONCS(C)(=O)=O	248
CC(=O)O[N]CS(C)(=O)=O	CC(=O)O[N-]CS(C)(=O)=O	229
[CH2]S(=O)(=O)CNOC(C)=O	[CH2-]S(=O)(=O)CNOC(C)=O	249
[CH2]C(=O)ONCS(C)=O	[CH2-]C(=O)ONCS(C)=O	237
CC(=O)O[N]CS(C)=O	CC(=O)O[N-]CS(C)=O	197
[CH2]S(=O)CNOC(C)=O	[CH2-]S(=O)CNOC(C)=O	209